A relaxed molecule, calculated positions (Å). Atoms in the order of the SMILES, hydrogens last

{"atoms": ["C", "S", "O", "C", "Br", "C", "C", "C", "O", "H", "H", "H", "H", "H", "H", "H", "H", "H", "H", "H"],
 "positions": [[2.65, -1.06, -0.16], [1.48, -0.85, 1.19], [0.42, -1.88, 0.96], [0.69, 0.71, 0.66], [2.0, 2.13, 0.78], [-0.02, 0.62, -0.69], [-1.49, 1.03, -0.62], [-2.37, -0.07, -0.05], [-2.02, -0.44, 1.27], [3.11, -2.03, 0.01], [3.39, -0.27, -0.12], [2.11, -1.06, -1.11], [-0.02, 0.9, 1.46], [0.04, -0.41, -1.05], [0.52, 1.24, -1.41], [-1.84, 1.27, -1.62], [-1.59, 1.94, -0.02], [-2.34, -0.94, -0.71], [-3.41, 0.28, -0.01], [-1.32, -1.11, 1.22]]}

Bonds of each atom but hydrogen, with their lengths:
C1: S2 1.80, H10 1.09, H11 1.08, H12 1.09
S2: C1 1.80, O3 1.50, C4 1.83
O3: S2 1.50
C4: S2 1.83, Br5 1.94, C6 1.53, H13 1.09
Br5: C4 1.94
C6: C4 1.53, C7 1.53, H14 1.09, H15 1.09
C7: C6 1.53, C8 1.52, H16 1.09, H17 1.09
C8: C7 1.52, O9 1.41, H18 1.09, H19 1.10
O9: C8 1.41, H20 0.97

Double bond: S2=O3

C4 [C@@H]: H13, Br5, C6 clockwise seen from S2

SMILES: C[S@](=O)[C@@H](Br)CCCO